Heats of reaction, calculated (gas phase, 298.15 K, ±0.4 to 0.9 kcal/mol):

{"reaction": "O=C1CCC(c2cccs2)N1 + chlorine (ClCl) = O=C1CCC(c2sccc2Cl)N1 + hydrogen chloride (Cl)", "type": "chlorination of the aromatic ring", "delta_h_kcal_per_mol": -28.3}
{"reaction": "O=C1CCC(c2cccs2)N1 + nitric acid (O[N+](=O)[O-]) = O=C1CCC(c2sccc2[N+](=O)[O-])N1 + water (O)", "type": "nitration of the aromatic ring with nitric acid", "delta_h_kcal_per_mol": -29.2}
{"reaction": "CC#CC(C)O + methane (C) = ethane (CC) + CC#CCO", "type": "exchange of groups with methane", "delta_h_kcal_per_mol": 6.7}
{"reaction": "CC#CC(C)O + hydrogen ([H][H]) = CC=CC(C)O", "type": "hydrogenation of the C#C bond to C=C", "delta_h_kcal_per_mol": -40.8}
{"reaction": "C=Cc1ccnn1[Si](C)(C)CC(C)(C)C + hydrogen chloride (Cl) = CC(C)(C)C[Si](C)(C)n1nccc1CCCl", "type": "addition of hydrogen chloride to the C=C bond", "delta_h_kcal_per_mol": -13.1}
{"reaction": "C=Cc1ccnn1[Si](C)(C)CC(C)(C)C + bromine (BrBr) = CC(C)(C)C[Si](C)(C)n1nccc1C(Br)CBr", "type": "addition of bromine to the C=C bond", "delta_h_kcal_per_mol": -27.0}
{"reaction": "COCNC(=O)N[SiH3] + water (O) = COCN + O=C(O)N[SiH3]", "type": "hydrolysis of the C(=O)-N bond", "delta_h_kcal_per_mol": 3.2}
{"reaction": "COCNC(=O)N[SiH3] + chlorine (ClCl) = COC(Cl)NC(=O)N[SiH3] + hydrogen chloride (Cl)", "type": "chlorination of a saturated carbon", "delta_h_kcal_per_mol": -31.2}
{"reaction": "CSCC(C)C=O + hydroxylamine (NO) = CSCC(C)C=NO + water (O)", "type": "oxime formation", "delta_h_kcal_per_mol": -13.1}
{"reaction": "CSCC(C)C=O + methane (C) = formaldehyde (C=O) + CSCC(C)C", "type": "exchange of groups with methane", "delta_h_kcal_per_mol": 9.8}
{"reaction": "N#CCOC(=O)NCN + chlorine (ClCl) = N#CCOC(=O)NC(N)Cl + hydrogen chloride (Cl)", "type": "chlorination of a saturated carbon", "delta_h_kcal_per_mol": -30.5}
{"reaction": "N#CCOC(=O)NCN + chlorine (ClCl) = N#CC(Cl)OC(=O)NCN + hydrogen chloride (Cl)", "type": "chlorination of a saturated carbon", "delta_h_kcal_per_mol": -24.9}
{"reaction": "CC(=O)CCC(O)C(O)S(C)=O = CC(=O)CCC(=O)C(O)S(C)=O + hydrogen ([H][H])", "type": "loss of hydrogen from the alcohol", "delta_h_kcal_per_mol": 16.3}
{"reaction": "CC(=O)CCC(O)C(O)S(C)=O = CC(=O)CCC(O)C(=O)S(C)=O + hydrogen ([H][H])", "type": "loss of hydrogen from the alcohol", "delta_h_kcal_per_mol": 22.4}
{"reaction": "O=[N+]([O-])c1cc(CO)[nH]n1 = O=Cc1cc([N+](=O)[O-])n[nH]1 + hydrogen ([H][H])", "type": "loss of hydrogen from the alcohol", "delta_h_kcal_per_mol": 16.3}
{"reaction": "O=[N+]([O-])c1cc(CO)[nH]n1 + chlorine (ClCl) = O=[N+]([O-])c1n[nH]c(CO)c1Cl + hydrogen chloride (Cl)", "type": "chlorination of the aromatic ring", "delta_h_kcal_per_mol": -23.0}